**Conformers, calculated (gas phase, atoms numbered as in the SMILES, hydrogens last, from a machine-learned potential, ±0.4 kJ/mol)**

COCCN(C)/C=C/C1CC1:

| conformer | shape | ΔE (kJ/mol) |
| --- | --- | --- |
| 1 | C1-O2-C3-C4 -178°; O2-C3-C4-N5 68°; C3-C4-N5-C6 -75°; C4-N5-C7-C8 -151°; C7-C8-C9-C10 -34° | 0.00 |
| 2 | C1-O2-C3-C4 -176°; O2-C3-C4-N5 70°; C3-C4-N5-C6 -74°; C4-N5-C7-C8 -151°; C7-C8-C9-C10 99° | 0.59 |
| 3 | C1-O2-C3-C4 179°; O2-C3-C4-N5 -178°; C3-C4-N5-C6 -70°; C4-N5-C7-C8 -150°; C7-C8-C9-C10 -33° | 2.54 |
| 4 | C1-O2-C3-C4 -178°; O2-C3-C4-N5 72°; C3-C4-N5-C6 -75°; C4-N5-C7-C8 8°; C7-C8-C9-C10 -143° | 3.29 |
| 5 | C1-O2-C3-C4 81°; O2-C3-C4-N5 -179°; C3-C4-N5-C6 -68°; C4-N5-C7-C8 -149°; C7-C8-C9-C10 -148° | 7.69 |

COCCN(C)/C=C\C1CC1:

| conformer | shape | ΔE (kJ/mol) |
| --- | --- | --- |
| 1 | C1-O2-C3-C4 -179°; O2-C3-C4-N5 69°; C3-C4-N5-C6 -88°; C4-N5-C7-C8 -54°; C7-C8-C9-C10 -168° | 0.00 |
| 2 | C1-O2-C3-C4 -177°; O2-C3-C4-N5 67°; C3-C4-N5-C6 -81°; C4-N5-C7-C8 -148°; C7-C8-C9-C10 160° | 0.51 |
| 3 | C1-O2-C3-C4 176°; O2-C3-C4-N5 -71°; C3-C4-N5-C6 81°; C4-N5-C7-C8 -24°; C7-C8-C9-C10 -77° | 1.18 |
| 4 | C1-O2-C3-C4 -177°; O2-C3-C4-N5 63°; C3-C4-N5-C6 -89°; C4-N5-C7-C8 -146°; C7-C8-C9-C10 126° | 1.63 |
| 5 | C1-O2-C3-C4 180°; O2-C3-C4-N5 -175°; C3-C4-N5-C6 -76°; C4-N5-C7-C8 23°; C7-C8-C9-C10 150° | 3.72 |

COC(=O)[C@H](Cl)CNC(C)=O:

| conformer | shape | ΔE (kJ/mol) |
| --- | --- | --- |
| 1 | C1-O2-C3-O4 9°; O2-C3-C5-Cl6 -154°; C3-C5-C7-N8 58°; C5-C7-N8-C9 -88°; C7-N8-C9-C10 167° | 0.00 |
| 2 | C1-O2-C3-O4 -3°; O2-C3-C5-Cl6 -74°; C3-C5-C7-N8 -61°; C5-C7-N8-C9 -78°; C7-N8-C9-C10 175° | 0.95 |
| 3 | C1-O2-C3-O4 -2°; O2-C3-C5-Cl6 -80°; C3-C5-C7-N8 -179°; C5-C7-N8-C9 72°; C7-N8-C9-C10 -174° | 5.03 |
| 4 | C1-O2-C3-O4 -6°; O2-C3-C5-Cl6 39°; C3-C5-C7-N8 67°; C5-C7-N8-C9 -88°; C7-N8-C9-C10 174° | 5.85 |
| 5 | C1-O2-C3-O4 -3°; O2-C3-C5-Cl6 -80°; C3-C5-C7-N8 63°; C5-C7-N8-C9 114°; C7-N8-C9-C10 -174°; hydrogen bond N8-H···O4 2.24 Å | 6.49 |